Dissociation curves, calculated (gas phase, molecules kept rigid in the shapes that they have in contact, zero with the same shapes far apart, ±0.1 kcal/mol)

OCCP and C1CCOC1, H···O

distance (Å): interaction energy (kcal/mol)
- 1.45: -2.1
- 1.65: -7.0
- 1.85: -8.0
- 2.05: -7.5
- 2.25: -6.4
- 2.55: -4.8
- 2.85: -3.4
- 3.35: -2.0
- 3.85: -1.2
- 4.85: -0.5
- 5.85: -0.2
- 7.85: -0.1

CS and Oc1ccccn1, S···H

- 1.96: -2.1
- 2.16: -4.7
- 2.36: -5.3
- 2.56: -5.0
- 2.76: -4.3
- 3.06: -3.2
- 3.36: -2.3
- 3.86: -1.3
- 4.36: -0.7
- 5.36: -0.2
- 6.36: -0.1
- 8.36: 0.0

CC(=O)OC=O and CNC, C···N

- 2.34: -3.1
- 2.54: -5.7
- 2.74: -6.3
- 2.94: -5.9
- 3.14: -5.2
- 3.44: -4.0
- 3.74: -3.0
- 4.24: -1.8
- 4.74: -1.1
- 5.74: -0.4
- 6.74: -0.2
- 8.74: -0.1

CN(C)CF and COC=O, F···C

- 2.68: -1.7
- 2.88: -3.7
- 3.08: -4.2
- 3.28: -3.9
- 3.48: -3.5
- 3.78: -2.7
- 4.08: -2.0
- 4.58: -1.3
- 5.08: -0.8
- 6.08: -0.4
- 7.08: -0.2
- 9.08: -0.1

NC(=S)CO and CS, H···S

- 2.11: -4.9
- 2.31: -7.6
- 2.51: -8.3
- 2.71: -7.9
- 2.91: -7.1
- 3.21: -5.7
- 3.51: -4.5
- 4.01: -2.9
- 4.51: -1.9
- 5.51: -0.8
- 6.51: -0.4
- 8.51: -0.1

c1cc[nH]c1 and N#Cc1ccccc1, N···N

- 2.74: -4.5
- 2.94: -7.0
- 3.14: -7.5
- 3.34: -7.2
- 3.54: -6.5
- 3.84: -5.3
- 4.14: -4.2
- 4.64: -2.8
- 5.14: -1.8
- 6.14: -0.9
- 7.14: -0.5
- 9.14: -0.2